Bonds broken and formed, computed (gas phase, 298.15 K, bond dissociation enthalpies in kcal/mol, from a machine-learned potential, ±0.5 kcal/mol):

O=Cc1cccc(C(=O)CC(=O)O)c1 + [H][H] -> O + O=CCC(=O)c1cccc(C=O)c1
Broken: O-C in O=Cc1cccc(C(=O)CC(=O)O)c1 109.0, H-H in [H][H] 104.1
Formed: O-H in O 118.6, C-H in O=CCC(=O)c1cccc(C=O)c1 89.6
ΔH = 213.1 - 208.2 = 4.9 kcal/mol

CP(C)C1(C)CCC1 + Br -> CBr + CP(C)C1CCC1
Broken: C-C in CP(C)C1(C)CCC1 84.5, Br-H in Br 87.2
Formed: C-Br in CBr 70.2, C-H in CP(C)C1CCC1 94.7
ΔH = 171.7 - 164.9 = 6.8 kcal/mol